# Effects of one substituent, calculated (isolated molecules, 298.15 K, machine-learned potential, ±0.5 kcal/mol)

## Bond dissociation enthalpy

{"substituent": "4-aminophenyl", "molecule": "CSCc1ccc(N)cc1", "product": "C[S] + [CH2]c1ccc(N)cc1", "bond_dissociation_enthalpy_kcal_per_mol": 60.8}
{"substituent": "4-pyridyl", "molecule": "CSCc1ccncc1", "product": "C[S] + [CH2]c1ccncc1", "bond_dissociation_enthalpy_kcal_per_mol": 62.2}
{"substituent": "hydroxy", "molecule": "CSCO", "product": "C[S] + [CH2]O", "bond_dissociation_enthalpy_kcal_per_mol": 71.5}
{"substituent": "trimethylsilyl", "molecule": "CSC[Si](C)(C)C", "product": "C[S] + [CH2][Si](C)(C)C", "bond_dissociation_enthalpy_kcal_per_mol": 71.6}
{"substituent": "nitro", "molecule": "CSC[N+](=O)[O-]", "product": "C[S] + [CH2][N+](=O)[O-]", "bond_dissociation_enthalpy_kcal_per_mol": 71.7}
{"substituent": "methoxymethyl", "molecule": "COCCSC", "product": "[CH2]COC + C[S]", "bond_dissociation_enthalpy_kcal_per_mol": 73.3}
{"substituent": "fluoro", "molecule": "CSCF", "product": "C[S] + [CH2]F", "bond_dissociation_enthalpy_kcal_per_mol": 74.7}
{"substituent": "methylsulfonyl", "molecule": "CSCS(C)(=O)=O", "product": "C[S] + [CH2]S(C)(=O)=O", "bond_dissociation_enthalpy_kcal_per_mol": 76.3}

## Deprotonation enthalpy

{"substituent": "2-hydroxyethyl", "molecule": "C#CCC(N)CCO", "product": "C#CCC([NH-])CCO", "deprotonation_enthalpy_kcal_per_mol": 373.2}
{"substituent": "cyano", "molecule": "C#CCC(N)C#N", "product": "C#CCC([NH-])C#N", "deprotonation_enthalpy_kcal_per_mol": 373.6}
{"substituent": "formyl", "molecule": "C#CCC(N)C=O", "product": "C#CCC([NH-])C=O", "deprotonation_enthalpy_kcal_per_mol": 376.2}
{"substituent": "4-(trifluoromethyl)phenyl", "molecule": "C#CCC(N)c1ccc(C(F)(F)F)cc1", "product": "C#CCC([NH-])c1ccc(C(F)(F)F)cc1", "deprotonation_enthalpy_kcal_per_mol": 377.7}
{"substituent": "hydroxymethyl", "molecule": "C#CCC(N)CO", "product": "C#CCC([NH-])CO", "deprotonation_enthalpy_kcal_per_mol": 378.6}
{"substituent": "benzyl", "molecule": "C#CCC(N)Cc1ccccc1", "product": "C#CCC([NH-])Cc1ccccc1", "deprotonation_enthalpy_kcal_per_mol": 385.4}
{"substituent": "propargyl", "molecule": "C#CCC(N)CC#C", "product": "C#CCC([NH-])CC#C", "deprotonation_enthalpy_kcal_per_mol": 385.6}
{"substituent": "H", "molecule": "C#CCCN", "product": "C#CCC[NH-]", "deprotonation_enthalpy_kcal_per_mol": 391.7}

## Proton affinity

{"substituent": "nitro", "molecule": "CCc1cccc(C(=O)NC[N+](=O)[O-])c1", "product": "CCc1cccc(C(=[OH+])NC[N+](=O)[O-])c1", "proton_affinity_kcal_per_mol": 207.0}
{"substituent": "cyano", "molecule": "CCc1cccc(C(=O)NCC#N)c1", "product": "CCc1cccc(C(=[OH+])NCC#N)c1", "proton_affinity_kcal_per_mol": 209.2}
{"substituent": "hydroxy", "molecule": "CCc1cccc(C(=O)NCO)c1", "product": "CCc1cccc(C(=[OH+])NCO)c1", "proton_affinity_kcal_per_mol": 215.6}
{"substituent": "carboxy", "molecule": "CCc1cccc(C(=O)NCC(=O)O)c1", "product": "CCc1cccc(C(=[OH+])NCC(=O)O)c1", "proton_affinity_kcal_per_mol": 218.2}
{"substituent": "phenyl", "molecule": "CCc1cccc(C(=O)NCc2ccccc2)c1", "product": "CCc1cccc(C(=[OH+])NCc2ccccc2)c1", "proton_affinity_kcal_per_mol": 222.1}
{"substituent": "cyclopropyl", "molecule": "CCc1cccc(C(=O)NCC2CC2)c1", "product": "CCc1cccc(C(=[OH+])NCC2CC2)c1", "proton_affinity_kcal_per_mol": 222.7}
{"substituent": "carbamoyl", "molecule": "CCc1cccc(C(=O)NCC(N)=O)c1", "product": "CCc1cccc(C(=[OH+])NCC(N)=O)c1", "proton_affinity_kcal_per_mol": 224.3}
{"substituent": "acetamido", "molecule": "CCc1cccc(C(=O)NCNC(C)=O)c1", "product": "CCc1cccc(C(=[OH+])NCNC(C)=O)c1", "proton_affinity_kcal_per_mol": 228.2}